Computed bond dissociation enthalpies (isolated molecules, 298.15 K, some bonds left out, ±0.02 eV)

COC(=O)C1CCCC(C(C)(C)C)N1:

bond: radicals formed, bond dissociation enthalpy (eV)
C-H: [CH2]C(C)(C)C1CCCC(C(=O)OC)N1 + [H], 4.393
C-H: COC(=O)C1[CH]CCC(C(C)(C)C)N1 + [H], 4.365
C-H: [CH2]OC(=O)C1CCCC(C(C)(C)C)N1 + [H], 4.333
C-H: COC(=O)C1CC[CH]C(C(C)(C)C)N1 + [H], 4.330
C-H: COC(=O)C1C[CH]CC(C(C)(C)C)N1 + [H], 4.292
C-O: C[O] + CC(C)(C)C1CCCC([C]=O)N1, 4.290
N-H: COC(=O)C1CCCC(C(C)(C)C)[N]1 + [H], 4.144
C-H: COC(=O)C1CCC[C](C(C)(C)C)N1 + [H], 3.958
C-C: CO[C]=O + CC(C)(C)C1CCC[CH]N1, 3.733
C-C: COC(=O)C1CCCC([C](C)C)N1 + [CH3], 3.726
C-C: COC(=O)C1CCC[CH]N1 + C[C](C)C, 3.412

COC(=O)C1CCCC(C(N)=O)N1:

N-H: COC(=O)C1CCCC(C([NH])=O)N1 + [H], 4.954
C-H: COC(=O)C1CC[CH]C(C(N)=O)N1 + [H], 4.362
C-H: COC(=O)C1[CH]CCC(C(N)=O)N1 + [H], 4.357
C-O: C[O] + NC(=O)C1CCCC([C]=O)N1, 4.344
C-N: COC(=O)C1CCCC([C]=O)N1 + [NH2], 4.340
C-H: COC(=O)C1C[CH]CC(C(N)=O)N1 + [H], 4.308
N-H: COC(=O)C1CCCC(C(N)=O)[N]1 + [H], 4.163
C-O: [CH3] + NC(=O)C1CCCC(C([O])=O)N1, 3.858
C-C: CO[C]=O + NC(=O)C1CCC[CH]N1, 3.771
C-C: COC(=O)C1CCC[CH]N1 + N[C]=O, 3.558

COC(=O)C1CCCC(CN)N1:

C-H: COC(=O)C1CC[CH]C(CN)N1 + [H], 4.373
C-H: COC(=O)C1[CH]CCC(CN)N1 + [H], 4.348
C-H: [CH2]OC(=O)C1CCCC(CN)N1 + [H], 4.346
C-O: C[O] + NCC1CCCC([C]=O)N1, 4.326
N-H: COC(=O)C1CCCC(C[NH])N1 + [H], 4.320
C-H: COC(=O)C1C[CH]CC(CN)N1 + [H], 4.314
N-H: COC(=O)C1CCCC(CN)[N]1 + [H], 4.238
C-H: COC(=O)C1CCCC([CH]N)N1 + [H], 3.997
C-H: COC(=O)C1CCC[C](CN)N1 + [H], 3.921
C-O: [CH3] + NCC1CCCC(C([O])=O)N1, 3.790
C-N: [CH2]C1CCCC(C(=O)OC)N1 + [NH2], 3.778
C-C: CO[C]=O + NCC1CCC[CH]N1, 3.694
C-C: COC(=O)C1CCC[CH]N1 + [CH2]N, 3.343

COC(=O)C1CCCC(CO)N1:

O-H: COC(=O)C1CCCC(C[O])N1 + [H], 4.603
C-H: COC(=O)C1[CH]CCC(CO)N1 + [H], 4.349
C-H: COC(=O)C1CC[CH]C(CO)N1 + [H], 4.346
C-H: [CH2]OC(=O)C1CCCC(CO)N1 + [H], 4.321
C-O: C[O] + O=[C]C1CCCC(CO)N1, 4.306
C-H: COC(=O)C1C[CH]CC(CO)N1 + [H], 4.293
N-H: COC(=O)C1CCCC(CO)[N]1 + [H], 4.211
C-O: [CH2]C1CCCC(C(=O)OC)N1 + [OH], 4.171
C-H: COC(=O)C1CCCC([CH]O)N1 + [H], 4.079
C-H: COC(=O)C1CCC[C](CO)N1 + [H], 3.976
C-O: [CH3] + [O]C(=O)C1CCCC(CO)N1, 3.858
C-C: CO[C]=O + OCC1CCC[CH]N1, 3.749
C-C: COC(=O)C1CCC[CH]N1 + [CH2]O, 3.551

COC(=O)C1CCCC(Cl)N1:

N-H: COC(=O)C1CCCC(Cl)[N]1 + [H], 4.404
C-H: COC(=O)C1[CH]CCC(Cl)N1 + [H], 4.371
C-O: C[O] + O=[C]C1CCCC(Cl)N1, 4.347
C-H: COC(=O)C1C[CH]CC(Cl)N1 + [H], 4.330
C-H: [CH2]OC(=O)C1CCCC(Cl)N1 + [H], 4.328
C-H: COC(=O)C1CCC[C](Cl)N1 + [H], 4.118
C-C: CO[C]=O + ClC1CCC[CH]N1, 3.768
C-Cl: COC(=O)C1CCC[CH]N1 + [Cl], 3.599

COC(=O)C1CCCC(N(C)C)N1:

C-H: COC(=O)C1[CH]CCC(N(C)C)N1 + [H], 4.361
C-H: [CH2]OC(=O)C1CCCC(N(C)C)N1 + [H], 4.322
C-H: COC(=O)C1CC[CH]C(N(C)C)N1 + [H], 4.319
C-O: C[O] + CN(C)C1CCCC([C]=O)N1, 4.306
C-H: COC(=O)C1C[CH]CC(N(C)C)N1 + [H], 4.300
N-H: COC(=O)C1CCCC(N(C)C)[N]1 + [H], 4.168
C-H: [CH2]N(C)C1CCCC(C(=O)OC)N1 + [H], 3.993
C-H: COC(=O)C1CCC[C](N(C)C)N1 + [H], 3.938
C-O: [CH3] + CN(C)C1CCCC(C([O])=O)N1, 3.745
C-C: CO[C]=O + CN(C)C1CCC[CH]N1, 3.702
C-N: C[N]C1CCCC(C(=O)OC)N1 + [CH3], 3.379
C-N: COC(=O)C1CCC[CH]N1 + C[N]C, 3.221

COC(=O)C1CCCC(O)N1:

O-H: COC(=O)C1CCCC([O])N1 + [H], 4.646
C-H: COC(=O)C1CC[CH]C(O)N1 + [H], 4.431
C-H: COC(=O)C1[CH]CCC(O)N1 + [H], 4.389
C-H: [CH2]OC(=O)C1CCCC(O)N1 + [H], 4.341
C-O: C[O] + O=[C]C1CCCC(O)N1, 4.332
C-H: COC(=O)C1C[CH]CC(O)N1 + [H], 4.323
N-H: COC(=O)C1CCCC(O)[N]1 + [H], 4.235
C-O: COC(=O)C1CCC[CH]N1 + [OH], 4.071
C-H: COC(=O)C1CCC[C](O)N1 + [H], 4.061
C-C: CO[C]=O + OC1CCC[CH]N1, 3.741

COC(=O)C1CCCC(OC(C)=O)N1:

C-H: COC(=O)C1[CH]CCC(OC(C)=O)N1 + [H], 4.460
C-O: COC(=O)C1CCCC([O])N1 + C[C]=O, 4.441
C-H: COC(=O)C1CC[CH]C(OC(C)=O)N1 + [H], 4.438
N-H: COC(=O)C1CCCC(OC(C)=O)[N]1 + [H], 4.389
C-H: [CH2]OC(=O)C1CCCC(OC(C)=O)N1 + [H], 4.380
C-O: C[O] + CC(=O)OC1CCCC([C]=O)N1, 4.361
C-H: [CH2]C(=O)OC1CCCC(C(=O)OC)N1 + [H], 4.352
C-H: COC(=O)C1C[CH]CC(OC(C)=O)N1 + [H], 4.333
C-H: COC(=O)C1CCC[C](OC(C)=O)N1 + [H], 4.208
C-C: COC(=O)C1CCCC(O[C]=O)N1 + [CH3], 4.089
C-O: COC(=O)C1CCC[CH]N1 + CC([O])=O, 3.863
C-C: CO[C]=O + CC(=O)OC1CCC[CH]N1, 3.742